Conformers, calculated (gas phase, atoms numbered as in the SMILES, hydrogens last, ±0.4 kJ/mol):

**C/N=C(\CS)B(O)O**

conformer: shape | ΔE (kJ/mol)
- 1: N2-C3-C4-S5 90°; C3-C4-S5-H14 -60°; N2-C3-B6-O7 177°; C3-B6-O7-H15 180°; C3-B6-O8-H16 0°; hydrogen bond O8-H···N2 2.21 Å | 0.00
- 2: N2-C3-C4-S5 82°; C3-C4-S5-H14 162°; N2-C3-B6-O7 -2°; C3-B6-O7-H15 0°; C3-B6-O8-H16 180°; hydrogen bond O7-H···N2 2.21 Å | 4.00
- 3: N2-C3-C4-S5 113°; C3-C4-S5-H14 166°; N2-C3-B6-O7 -170°; C3-B6-O7-H15 11°; C3-B6-O8-H16 -3°; hydrogen bond O8-H···N2 2.22 Å | 14.95
- 4: N2-C3-C4-S5 -90°; C3-C4-S5-H14 -64°; N2-C3-B6-O7 171°; C3-B6-O7-H15 -180°; C3-B6-O8-H16 179° | 37.74

**C=C[C@@H](C[C@H](C=C)N(C)C)C1CCC1**

- 1: C1-C2-C3-C4 123°; C2-C3-C4-C5 -63°; C3-C4-C5-C6 -67°; C4-C5-C6-C7 125°; C4-C5-N8-C9 -167° | 0.00
- 2: C1-C2-C3-C4 127°; C2-C3-C4-C5 -64°; C3-C4-C5-C6 -59°; C4-C5-C6-C7 114°; C4-C5-N8-C9 -177° | 0.81
- 3: C1-C2-C3-C4 -6°; C2-C3-C4-C5 -171°; C3-C4-C5-C6 177°; C4-C5-C6-C7 124°; C4-C5-N8-C9 -169° | 5.10
- 4: C1-C2-C3-C4 127°; C2-C3-C4-C5 -63°; C3-C4-C5-C6 -59°; C4-C5-C6-C7 115°; C4-C5-N8-C9 -177° | 5.74
- 5: C1-C2-C3-C4 112°; C2-C3-C4-C5 39°; C3-C4-C5-C6 -177°; C4-C5-C6-C7 127°; C4-C5-N8-C9 -164° | 6.77

**C=C[C@H](C[C@H](C=C)C1CCC1)N(C)C**

- 1: C1-C2-C3-C4 1°; C2-C3-C4-C5 177°; C3-C4-C5-C6 -62°; C4-C5-C6-C7 118°; C4-C5-C8-C9 66° | 0.00
- 2: C1-C2-C3-C4 -117°; C2-C3-C4-C5 54°; C3-C4-C5-C6 -176°; C4-C5-C6-C7 121°; C4-C5-C8-C9 168° | 0.03
- 3: C1-C2-C3-C4 2°; C2-C3-C4-C5 178°; C3-C4-C5-C6 -63°; C4-C5-C6-C7 116°; C4-C5-C8-C9 -55° | 2.81
- 4: C1-C2-C3-C4 -117°; C2-C3-C4-C5 51°; C3-C4-C5-C6 -92°; C4-C5-C6-C7 130°; C4-C5-C8-C9 -65° | 2.87
- 5: C1-C2-C3-C4 3°; C2-C3-C4-C5 175°; C3-C4-C5-C6 -69°; C4-C5-C6-C7 113°; C4-C5-C8-C9 50° | 2.94

**C[C@@H]1C[C@@H](CO)S[C@@H](C)[C@H]1NC(=O)c1cccnc1**

- 1: C3-C4-C5-O6 -172°; C4-C5-O6-H29 -55°; C8-C10-N11-C12 -150°; C10-N11-C12-O13 4°; N11-C12-C14-C15 21°; C1 on C2 axial; C5 on C4 equatorial; C9 on C8 equatorial; N11 on C10 axial | 0.00
- 2: C3-C4-C5-O6 58°; C4-C5-O6-H29 173°; C8-C10-N11-C12 -146°; C10-N11-C12-O13 4°; N11-C12-C14-C15 -161°; C1 on C2 axial; C5 on C4 equatorial; C9 on C8 equatorial; N11 on C10 axial | 2.83
- 3: C3-C4-C5-O6 -175°; C4-C5-O6-H29 -173°; C8-C10-N11-C12 -146°; C10-N11-C12-O13 2°; N11-C12-C14-C15 -162°; C1 on C2 axial; C5 on C4 equatorial; C9 on C8 equatorial; N11 on C10 axial | 3.21
- 4: C3-C4-C5-O6 60°; C4-C5-O6-H29 -72°; C8-C10-N11-C12 -151°; C10-N11-C12-O13 3°; N11-C12-C14-C15 19°; C1 on C2 axial; C5 on C4 equatorial; C9 on C8 equatorial; N11 on C10 axial | 6.21
- 5: C3-C4-C5-O6 178°; C4-C5-O6-H29 -46°; C8-C10-N11-C12 -81°; C10-N11-C12-O13 -3°; N11-C12-C14-C15 -27°; C1 on C2 equatorial; C5 on C4 axial; C9 on C8 axial; N11 on C10 equatorial | 13.23

**C[C@@H]1C[C@@H](CO)S[C@H](C)[C@@H]1NC(=O)c1cccnc1**

- 1: C3-C4-C5-O6 -176°; C4-C5-O6-H29 -51°; C8-C10-N11-C12 127°; C10-N11-C12-O13 3°; N11-C12-C14-C15 163°; C1 on C2 equatorial; C5 on C4 axial; C9 on C8 equatorial; N11 on C10 axial | 0.00
- 2: C3-C4-C5-O6 -175°; C4-C5-O6-H29 -52°; C8-C10-N11-C12 128°; C10-N11-C12-O13 4°; N11-C12-C14-C15 -19°; C1 on C2 equatorial; C5 on C4 axial; C9 on C8 equatorial; N11 on C10 axial | 3.09
- 3: C3-C4-C5-O6 -55°; C4-C5-O6-H29 -175°; C8-C10-N11-C12 125°; C10-N11-C12-O13 4°; N11-C12-C14-C15 163°; C1 on C2 equatorial; C5 on C4 axial; C9 on C8 equatorial; N11 on C10 axial | 6.45
- 4: C3-C4-C5-O6 -56°; C4-C5-O6-H29 -73°; C8-C10-N11-C12 126°; C10-N11-C12-O13 5°; N11-C12-C14-C15 163°; C1 on C2 equatorial; C5 on C4 axial; C9 on C8 equatorial; N11 on C10 axial | 6.59
- 5: C3-C4-C5-O6 64°; C4-C5-O6-H29 174°; C8-C10-N11-C12 130°; C10-N11-C12-O13 4°; N11-C12-C14-C15 23°; C1 on C2 equatorial; C5 on C4 axial; C9 on C8 equatorial; N11 on C10 axial | 12.80

**COCNS(=O)(=O)c1cccc(F)c1**

- 1: C1-O2-C3-N4 64°; O2-C3-N4-S5 69°; C3-N4-S5-O6 170°; N4-S5-C8-C9 90° | 0.00
- 2: C1-O2-C3-N4 176°; O2-C3-N4-S5 -79°; C3-N4-S5-O6 -177°; N4-S5-C8-C9 85° | 2.81
- 3: C1-O2-C3-N4 -70°; O2-C3-N4-S5 122°; C3-N4-S5-O6 -38°; N4-S5-C8-C9 -91° | 2.89
- 4: C1-O2-C3-N4 -69°; O2-C3-N4-S5 124°; C3-N4-S5-O6 155°; N4-S5-C8-C9 99° | 4.23